**Reaction enthalpies from bond strengths, calculated (gas phase, 298.15 K, bond dissociation enthalpies in kJ/mol, ±3 kJ/mol)**

COC(=O)CC(=O)c1cccc(Br)c1 + OO → O=C(O)CC(=O)c1cccc(Br)c1 + COO; broken C-O in COC(=O)CC(=O)c1cccc(Br)c1 422, O-O in OO 210; formed C-O in O=C(O)CC(=O)c1cccc(Br)c1 457, O-O in COO 184; ΔH 632 - 641 = -9 kJ/mol